## Computed heats of reaction (gas phase, 298.15 K, ±0.5 kcal/mol)

reaction	type	reaction enthalpy (kcal/mol)	ΔG (kcal/mol)
C#CC(CO)CO ⇌ C#CC(C=O)CO + [H][H]	loss of hydrogen from the alcohol	18.0	8.9
C#CC(CO)CO + [H][H] ⇌ C=CC(CO)CO	hydrogenation of the C#C bond to C=C	-40.0	-30.8
CSC1CCN(O)C1 + ClCl ⇌ CSC1(Cl)CCN(O)C1 + Cl	chlorination of a saturated carbon	-29.6	-28.7
CSC1CCN(O)C1 + ClCl ⇌ CSC1CCN(O)C1Cl + Cl	chlorination of a saturated carbon	-33.1	-32.1
NCC([SiH3])CCO + ClCl ⇌ NCC([SiH3])(Cl)CCO + Cl	chlorination of a saturated carbon	-30.5	-29.7
NCC([SiH3])CCO + C ⇌ CC([SiH3])CCO + CN	exchange of groups with methane	7.1	4.0
CCCCCC=O + CN ⇌ CCCCCC=NC + O	imine formation with methylamine	-4.3	-3.3
CCCCCC=O + C ⇌ CCC + CCCC=O	exchange of groups with methane	2.7	1.2